**Enthalpies of homolysis, calculated (gas phase, 298.15 K, from a machine-learned potential, ±0.02 eV)**

FC(F)(F)C1=NCCO1:

| bond | radicals formed | enthalpy of homolysis (eV) |
| --- | --- | --- |
| C-H | FC(F)(F)C1=N[CH]CO1 + [H] | 3.769 |
| C-H | FC(F)(F)C1=NC[CH]O1 + [H] | 4.171 |
| C-C | F[C](F)F + [C]1=NCCO1 | 4.646 |
| C-F | [F] + F[C](F)C1=NCCO1 | 5.480 |

FCC1=NCCO1:

| bond | radicals formed | enthalpy of homolysis (eV) |
| --- | --- | --- |
| C-H | FCC1=N[CH]CO1 + [H] | 3.761 |
| C-H | F[CH]C1=NCCO1 + [H] | 3.959 |
| C-H | FCC1=NC[CH]O1 + [H] | 4.187 |
| C-F | [F] + [CH2]C1=NCCO1 | 4.358 |
| C-C | [CH2]F + [C]1=NCCO1 | 4.598 |

Fc1ccc(C2=NCCO2)cc1:

| bond | radicals formed | enthalpy of homolysis (eV) |
| --- | --- | --- |
| C-H | Fc1ccc(C2=N[CH]CO2)cc1 + [H] | 3.651 |
| C-H | Fc1ccc(C2=NC[CH]O2)cc1 + [H] | 4.133 |
| C-H | Fc1c[c]c(C2=NCCO2)cc1 + [H] | 4.957 |
| C-H | Fc1[c]cc(C2=NCCO2)cc1 + [H] | 5.004 |
| C-C | Fc1cc[c]cc1 + [C]1=NCCO1 | 5.384 |
| C-F | [F] + [c]1ccc(C2=NCCO2)cc1 | 5.499 |

N#CCC1=NCCO1:

| bond | radicals formed | enthalpy of homolysis (eV) |
| --- | --- | --- |
| C-H | N#C[CH]C1=NCCO1 + [H] | 3.783 |
| C-H | N#CCC1=N[CH]CO1 + [H] | 3.812 |
| C-H | N#CCC1=NC[CH]O1 + [H] | 4.163 |
| C-C | [CH2]C#N + [C]1=NCCO1 | 4.274 |
| C-C | [C]#N + [CH2]C1=NCCO1 | 4.757 |

N#Cc1ccc(C2=NCCO2)cc1:

| bond | radicals formed | enthalpy of homolysis (eV) |
| --- | --- | --- |
| C-H | N#Cc1ccc(C2=N[CH]CO2)cc1 + [H] | 3.596 |
| C-H | N#Cc1ccc(C2=NC[CH]O2)cc1 + [H] | 4.142 |
| C-H | N#Cc1c[c]c(C2=NCCO2)cc1 + [H] | 4.974 |
| C-H | N#Cc1[c]cc(C2=NCCO2)cc1 + [H] | 4.974 |
| C-C | N#Cc1cc[c]cc1 + [C]1=NCCO1 | 5.346 |
| C-C | [C]#N + [c]1ccc(C2=NCCO2)cc1 | 5.789 |

NC(=O)C1=NCCO1:

| bond | radicals formed | enthalpy of homolysis (eV) |
| --- | --- | --- |
| C-H | NC(=O)C1=N[CH]CO1 + [H] | 3.667 |
| C-H | NC(=O)C1=NC[CH]O1 + [H] | 4.140 |
| C-C | N[C]=O + [C]1=NCCO1 | 4.410 |
| C-N | [NH2] + O=[C]C1=NCCO1 | 4.526 |
| N-H | [NH]C(=O)C1=NCCO1 + [H] | 5.013 |

NC1=NCCO1:

| bond | radicals formed | enthalpy of homolysis (eV) |
| --- | --- | --- |
| C-H | NC1=N[CH]CO1 + [H] | 3.866 |
| C-H | NC1=NC[CH]O1 + [H] | 4.157 |
| N-H | [NH]C1=NCCO1 + [H] | 4.297 |
| C-N | [NH2] + [C]1=NCCO1 | 4.933 |

Nc1ccc(C2=NCCO2)cc1:

| bond | radicals formed | enthalpy of homolysis (eV) |
| --- | --- | --- |
| C-H | Nc1ccc(C2=N[CH]CO2)cc1 + [H] | 3.657 |
| N-H | [NH]c1ccc(C2=NCCO2)cc1 + [H] | 3.940 |
| C-H | Nc1ccc(C2=NC[CH]O2)cc1 + [H] | 4.121 |
| C-N | [NH2] + [c]1ccc(C2=NCCO2)cc1 | 4.558 |
| C-H | Nc1[c]cc(C2=NCCO2)cc1 + [H] | 4.921 |
| C-H | Nc1c[c]c(C2=NCCO2)cc1 + [H] | 4.933 |
| C-C | Nc1cc[c]cc1 + [C]1=NCCO1 | 5.423 |